Relaxed molecules: calculated positions (Å); atoms in no particular order

atom x y z
C1 -0.344 -1.157 0.888
C2 -0.147 -0.501 -0.264
C3 -0.488 1.859 -0.916
H4 0.379 1.900 -1.561
H5 -1.983 0.568 -0.142
O6 0.335 -2.677 2.523
H7 -1.113 3.906 -1.502
O8 2.698 -3.506 1.499
C9 0.599 -2.131 1.451
C10 -1.116 0.501 -0.810
H11 -1.238 -0.988 1.481
H12 -0.965 2.361 1.188
H13 3.322 -2.475 -0.608
O14 2.474 -2.090 -0.374
H15 2.195 -3.723 2.295
H16 0.369 3.367 0.468
H17 -2.438 2.890 -0.777
O18 -1.532 0.123 -2.120
C19 -0.495 2.745 0.294
C20 -1.378 3.065 -0.881
H21 -1.881 -0.770 -2.076
H22 0.743 -0.681 -0.854
B23 2.005 -2.586 0.797

Bonds of each atom but hydrogen, with their lengths:
C1: C2 1.340, C9 1.468, H11 1.086
C2: C1 1.340, C10 1.497, H22 1.083
C3: H4 1.081, C10 1.500, C19 1.500, C20 1.499
O6: C9 1.232
O8: H15 0.966, B23 1.349
C9: C1 1.468, O6 1.232, B23 1.616
C10: C2 1.497, C3 1.500, H5 1.097, O18 1.425
O14: H13 0.960, B23 1.355
O18: C10 1.425, H21 0.960
C19: C3 1.500, H12 1.081, H16 1.079, C20 1.504
C20: C3 1.499, H7 1.078, H17 1.079, C19 1.504
B23: O8 1.349, C9 1.616, O14 1.355

Double bonds: C1=C2, O6=C9

SMILES: O=C(/C=C/[C@H](O)C1CC1)B(O)O

Atoms in the order of the SMILES: O6, C9, C1, C2, C10, O18, C3, C20, C19, B23, O14, O8


atom x y z
H1 1.859 -1.412 0.382
C2 -0.817 -0.453 -0.753
C3 0.016 -0.241 0.468
H4 -1.988 -2.184 -0.250
H5 2.718 1.384 0.723
C6 -1.749 -1.427 -0.982
H7 2.953 0.087 1.876
H8 -0.301 -0.993 1.196
H9 -1.094 1.268 1.610
H10 -0.018 1.916 0.372
H11 0.846 0.527 2.946
C12 -1.873 -0.292 -2.996
H13 1.792 -0.101 -0.775
C14 2.208 0.584 1.258
H15 1.276 2.165 2.469
S16 -0.685 0.586 -2.127
C17 -2.357 -1.337 -2.267
C18 -0.126 1.135 1.130
H19 -3.113 -2.016 -2.629
C20 1.541 -0.379 0.248
C21 1.058 1.169 2.088
H22 -2.150 0.013 -3.991

Bonds of each atom but hydrogen, with their lengths:
C2: C3 1.493, C6 1.367, S16 1.728
C3: C2 1.493, H8 1.094, C18 1.534, C20 1.547
C6: C2 1.367, H4 1.080, C17 1.424
C12: S16 1.714, C17 1.363, H22 1.077
C14: H5 1.089, H7 1.088, C20 1.547, C21 1.534
S16: C2 1.728, C12 1.714
C17: C6 1.424, C12 1.363, H19 1.079
C18: C3 1.534, H9 1.089, H10 1.094, C21 1.523
C20: H1 1.089, C3 1.547, H13 1.089, C14 1.547
C21: H11 1.092, C14 1.534, H15 1.088, C18 1.523

Aromatic bonds: C2:C6, C2:S16, C6:C17, C12:S16, C12:C17

SMILES: c1csc(C2CCCC2)c1

Atoms in the order of the SMILES: C17, C12, S16, C2, C3, C18, C21, C14, C20, C6


atom x y z
C1 -0.651 -2.985 -0.760
O2 -0.142 1.828 -0.615
H3 0.521 4.088 1.752
Br4 -0.884 2.151 2.432
H5 0.316 -1.926 0.797
C6 0.414 0.643 -0.205
H7 -0.587 -0.421 -1.728
O8 0.315 3.997 -0.732
C9 -0.432 -0.506 -0.653
O10 1.453 0.578 0.390
C11 0.256 3.025 -0.047
C12 0.511 3.053 1.438
C13 0.188 -1.836 -0.282
H14 1.441 2.552 1.678
O15 -0.112 -4.168 -0.408
H16 -0.699 -4.850 -0.757
H17 -1.420 -0.386 -0.205
H18 1.186 -1.940 -0.708
O19 -1.675 -2.895 -1.385

Bonds of each atom but hydrogen, with their lengths:
C1: C13 1.501, O15 1.347, O19 1.203
O2: C6 1.372, C11 1.383
Br4: C12 1.936
C6: O2 1.372, C9 1.496, O10 1.199
O8: C11 1.191
C9: C6 1.496, H7 1.089, C13 1.514, H17 1.091
O10: C6 1.199
C11: O2 1.383, O8 1.191, C12 1.507
C12: H3 1.082, Br4 1.936, C11 1.507, H14 1.083
C13: C1 1.501, H5 1.090, C9 1.514, H18 1.090
O15: C1 1.347, H16 0.965
O19: C1 1.203

Double bonds: C1=O19, C6=O10, O8=C11

SMILES: O=C(O)CCC(=O)OC(=O)CBr

Atoms in the order of the SMILES: O19, C1, O15, C13, C9, C6, O10, O2, C11, O8, C12, Br4


atom x y z
H1 1.681 1.671 -0.129
N2 -0.790 -1.818 0.650
H3 -1.704 -2.182 0.864
S4 0.546 -2.829 0.776
N5 0.432 0.065 0.134
H6 0.873 -2.608 2.064
H7 -0.808 1.701 -1.640
N8 0.191 1.839 -1.558
C9 0.617 1.469 -0.237
H10 1.223 -0.561 0.116
H11 0.647 1.277 -2.263
H12 0.067 2.071 0.481
S13 -2.204 0.373 0.367
C14 -0.768 -0.468 0.376

Bonds of each atom but hydrogen, with their lengths:
N2: H3 1.007, S4 1.680, C14 1.378
S4: N2 1.680, H6 1.347
N5: C9 1.464, H10 1.009, C14 1.335
N8: H7 1.012, C9 1.436, H11 1.010
C9: H1 1.088, N5 1.464, N8 1.436, H12 1.086
S13: C14 1.664
C14: N2 1.378, N5 1.335, S13 1.664

Double bond: S13=C14

SMILES: NCNC(=S)NS

Atoms in the order of the SMILES: N8, C9, N5, C14, S13, N2, S4


atom x y z
H1 2.158 -0.329 1.049
N2 1.170 -0.809 -0.739
C3 -0.456 0.251 0.740
H4 -3.404 0.509 0.168
O5 -0.813 -1.060 1.113
H6 2.193 -1.927 -2.173
H7 -0.615 0.039 -1.368
O8 -2.601 0.837 -0.259
C9 -2.381 0.950 2.115
C10 -1.708 1.124 0.775
O11 -3.539 0.626 2.203
H12 -1.761 1.130 3.007
H13 2.853 0.444 -0.391
C14 2.381 -0.473 -0.006
H15 0.595 1.240 -0.870
C16 0.173 0.248 -0.645
C17 1.489 -1.099 -2.127
H18 -0.212 -1.635 0.618
H19 -1.382 2.172 0.706
H20 1.937 -0.235 -2.638
H21 3.094 -1.290 -0.091
H22 0.247 0.672 1.472
H23 0.583 -1.382 -2.659

Bonds of each atom but hydrogen, with their lengths:
N2: C14 1.455, C16 1.456, C17 1.453
C3: O5 1.409, C10 1.527, C16 1.521, H22 1.099
O5: C3 1.409, H18 0.968
O8: H4 0.967, C10 1.396
C9: C10 1.510, O11 1.206, H12 1.101
C10: C3 1.527, O8 1.396, C9 1.510, H19 1.100
O11: C9 1.206
C14: H1 1.088, N2 1.455, H13 1.101, H21 1.088
C16: N2 1.456, C3 1.521, H7 1.090, H15 1.101
C17: N2 1.453, H6 1.088, H20 1.099, H23 1.088

Double bond: C9=O11

SMILES: CN(C)C[C@H](O)[C@@H](O)C=O

Atoms in the order of the SMILES: C17, N2, C14, C16, C3, O5, C10, O8, C9, O11


atom x y z
C1 -2.274 1.851 -0.766
C2 0.285 1.795 -0.684
H3 -2.303 1.185 -2.883
H4 1.142 -0.820 -1.095
H5 0.519 -3.337 2.928
N6 0.747 -0.834 0.922
C7 -1.791 1.824 -2.181
H8 2.277 1.717 -0.006
O9 2.891 -0.628 -0.052
H10 0.293 2.880 -0.709
C11 0.733 -2.166 1.173
C12 1.392 1.161 -0.288
C13 1.528 -0.329 -0.199
H14 -0.371 -1.799 3.007
H15 -3.115 1.229 -0.503
C16 -0.973 1.156 -1.101
H17 2.943 -1.592 -0.062
C18 -0.071 -2.621 2.362
O19 1.328 -2.953 0.448
H20 -2.207 2.784 -0.226
H21 0.382 -0.184 1.595
H22 -0.996 0.077 -1.082
H23 -1.395 2.738 -2.598
H24 -0.962 -3.132 2.000

Bonds of each atom but hydrogen, with their lengths:
C1: C7 1.495, H15 1.079, C16 1.513, H20 1.080
C2: H10 1.085, C12 1.336, C16 1.471
N6: C11 1.356, C13 1.457, H21 1.004
C7: C1 1.495, H3 1.079, C16 1.511, H23 1.080
O9: C13 1.403, H17 0.965
C11: N6 1.356, C18 1.506, O19 1.224
C12: C2 1.336, H8 1.083, C13 1.499
C13: H4 1.092, N6 1.457, O9 1.403, C12 1.499
C16: C1 1.513, C2 1.471, C7 1.511, H22 1.079
C18: H5 1.087, C11 1.506, H14 1.087, H24 1.089
O19: C11 1.224

Double bonds: C2=C12, C11=O19

SMILES: CC(=O)N[C@H](O)/C=C\C1CC1

Atoms in the order of the SMILES: C18, C11, O19, N6, C13, O9, C12, C2, C16, C1, C7